## Computed conformers (isolated molecules, atoms numbered as in the SMILES, hydrogens last, machine-learned potential, ±0.004 eV)

### CP(C)C(=O)CCC(=O)c1ccccc1

| conformer | shape | relative energy (eV) |
| --- | --- | --- |
| 1 | C1-P2-C4-O5 -25°; P2-C4-C6-C7 -158°; C4-C6-C7-C8 67°; C6-C7-C8-O9 2°; C7-C8-C10-C11 1° | 0.000 |
| 2 | C1-P2-C4-O5 124°; P2-C4-C6-C7 157°; C4-C6-C7-C8 -68°; C6-C7-C8-O9 1°; C7-C8-C10-C11 176° | 0.001 |
| 3 | C1-P2-C4-O5 -26°; P2-C4-C6-C7 161°; C4-C6-C7-C8 -68°; C6-C7-C8-O9 -8°; C7-C8-C10-C11 6° | 0.059 |
| 4 | C1-P2-C4-O5 -32°; P2-C4-C6-C7 165°; C4-C6-C7-C8 177°; C6-C7-C8-O9 0°; C7-C8-C10-C11 -179° | 0.062 |
| 5 | C1-P2-C4-O5 32°; P2-C4-C6-C7 -166°; C4-C6-C7-C8 178°; C6-C7-C8-O9 1°; C7-C8-C10-C11 176° | 0.064 |

### CP(C)C(=O)CCC=O

| conformer | shape | relative energy (eV) |
| --- | --- | --- |
| 1 | C1-P2-C4-O5 125°; P2-C4-C6-C7 157°; C4-C6-C7-C8 -67°; C6-C7-C8-O9 -2° | 0.000 |
| 2 | C1-P2-C4-O5 -29°; P2-C4-C6-C7 161°; C4-C6-C7-C8 -70°; C6-C7-C8-O9 -6° | 0.050 |
| 3 | C1-P2-C4-O5 -22°; P2-C4-C6-C7 70°; C4-C6-C7-C8 -90°; C6-C7-C8-O9 -13° | 0.118 |

### CS(=O)(=O)C(=O)CCC(=O)C(N)=O

| conformer | shape | relative energy (eV) |
| --- | --- | --- |
| 1 | C1-S2-C5-O6 -7°; S2-C5-C7-C8 -179°; C5-C7-C8-C9 68°; C7-C8-C9-O10 6°; C8-C9-C11-N12 179° | 0.000 |
| 2 | C1-S2-C5-O6 -4°; S2-C5-C7-C8 -175°; C5-C7-C8-C9 67°; C7-C8-C9-O10 4°; C8-C9-C11-N12 179° | 0.000 |
| 3 | C1-S2-C5-O6 -3°; S2-C5-C7-C8 42°; C5-C7-C8-C9 57°; C7-C8-C9-O10 2°; C8-C9-C11-N12 174° | 0.030 |
| 4 | C1-S2-C5-O6 29°; S2-C5-C7-C8 87°; C5-C7-C8-C9 65°; C7-C8-C9-O10 92°; C8-C9-C11-N12 180° | 0.049 |

### CS(=O)(=O)C(=O)CCC(=O)CCO

| conformer | shape | relative energy (eV) |
| --- | --- | --- |
| 1 | C1-S2-C5-O6 -1°; S2-C5-C7-C8 49°; C5-C7-C8-C9 54°; C7-C8-C9-O10 -5°; C8-C9-C11-C12 96°; hydrogen bond O13-H···O3 1.94 Å | 0.000 |
| 2 | C1-S2-C5-O6 -5°; S2-C5-C7-C8 -175°; C5-C7-C8-C9 67°; C7-C8-C9-O10 11°; C8-C9-C11-C12 -177°; hydrogen bond O13-H···O10 2.21 Å | 0.039 |
| 3 | C1-S2-C5-O6 -5°; S2-C5-C7-C8 -176°; C5-C7-C8-C9 67°; C7-C8-C9-O10 13°; C8-C9-C11-C12 -169°; hydrogen bond O13-H···O10 2.14 Å | 0.042 |
| 4 | C1-S2-C5-O6 -4°; S2-C5-C7-C8 -177°; C5-C7-C8-C9 65°; C7-C8-C9-O10 15°; C8-C9-C11-C12 97°; hydrogen bond O13-H···O6 2.06 Å | 0.045 |
| 5 | C1-S2-C5-O6 -34°; S2-C5-C7-C8 -105°; C5-C7-C8-C9 57°; C7-C8-C9-O10 -83°; C8-C9-C11-C12 -174°; hydrogen bond O13-H···O10 2.19 Å | 0.118 |

### CS(=O)(=O)C(=O)CCC(=O)c1ccccc1

| conformer | shape | relative energy (eV) |
| --- | --- | --- |
| 1 | C1-S2-C5-O6 -40°; S2-C5-C7-C8 -142°; C5-C7-C8-C9 59°; C7-C8-C9-O10 -9°; C8-C9-C11-C12 -176° | 0.000 |
| 2 | C1-S2-C5-O6 1°; S2-C5-C7-C8 46°; C5-C7-C8-C9 56°; C7-C8-C9-O10 -1°; C8-C9-C11-C12 1° | 0.005 |
| 3 | C1-S2-C5-O6 39°; S2-C5-C7-C8 53°; C5-C7-C8-C9 42°; C7-C8-C9-O10 -11°; C8-C9-C11-C12 5° | 0.018 |
| 4 | C1-S2-C5-O6 2°; S2-C5-C7-C8 -175°; C5-C7-C8-C9 -177°; C7-C8-C9-O10 3°; C8-C9-C11-C12 -2° | 0.025 |

### CS(=O)(=O)C(=O)CCC=O

| conformer | shape | relative energy (eV) |
| --- | --- | --- |
| 1 | C1-S2-C5-O6 8°; S2-C5-C7-C8 175°; C5-C7-C8-C9 -69°; C7-C8-C9-O10 -4° | 0.000 |
| 2 | C1-S2-C5-O6 -3°; S2-C5-C7-C8 173°; C5-C7-C8-C9 175°; C7-C8-C9-O10 -1° | 0.039 |
| 3 | C1-S2-C5-O6 2°; S2-C5-C7-C8 92°; C5-C7-C8-C9 177°; C7-C8-C9-O10 -1° | 0.051 |

18
CS(=O)(=O)C(=O)CCC=O conformer 1, 0.000 eV
C 2.33 0.92 -1.65
S 0.65 0.43 -1.78
O 0.58 -0.90 -2.32
O -0.11 1.49 -2.39
C 0.11 0.36 -0.03
O 0.85 0.76 0.83
C -1.28 -0.17 0.15
C -1.64 -0.31 1.61
C -0.86 -1.42 2.29
O -0.10 -2.14 1.70
H 2.68 1.00 -2.68
H 2.88 0.16 -1.11
H 2.38 1.89 -1.15
H -1.96 0.52 -0.36
H -1.34 -1.12 -0.38
H -1.45 0.61 2.16
H -2.70 -0.54 1.74
H -1.04 -1.53 3.37

18
CS(=O)(=O)C(=O)CCC=O conformer 2, 0.039 eV
C 2.67 -1.65 -0.77
S 1.77 -0.14 -0.94
O 1.36 0.01 -2.30
O 2.48 0.91 -0.27
C 0.26 -0.47 0.04
O 0.10 -1.55 0.53
C -0.67 0.71 0.13
C -1.97 0.35 0.81
C -2.86 1.54 1.01
O -2.57 2.66 0.70
H 2.90 -1.81 0.28
H 3.58 -1.50 -1.35
H 2.08 -2.46 -1.17
H -0.14 1.50 0.66
H -0.83 1.09 -0.88
H -2.53 -0.40 0.24
H -1.80 -0.12 1.78
H -3.84 1.32 1.49

18
CS(=O)(=O)C(=O)CCC=O conformer 3, 0.051 eV
C -2.33 -0.48 -2.00
S -1.32 -0.97 -0.63
O -2.15 -1.52 0.39
O -0.19 -1.70 -1.12
C -0.67 0.63 -0.00
O -1.03 1.65 -0.52
C 0.32 0.48 1.12
C 1.73 0.42 0.54
C 2.77 0.33 1.63
O 2.52 0.33 2.80
H -3.11 0.18 -1.64
H -1.71 0.01 -2.74
H -2.74 -1.40 -2.38
H 0.21 1.34 1.77
H 0.10 -0.42 1.69
H 1.95 1.30 -0.06
H 1.85 -0.45 -0.12
H 3.81 0.27 1.27